# Calculated enthalpies of isomers (isolated molecules, 298.15 K, from a machine-learned potential, ±0.2 kcal/mol)

## C9H12S

| isomer | enthalpy above the lowest of these (kcal/mol) |
| --- | --- |
| C=C[C@@H]1C=C[C@H](SC)C=C1 | 0.0 |
| C=C[C@@H]1C=C[C@@H](SC)C=C1 | 0.1 |

## C14H24S2

| isomer | enthalpy above the lowest of these (kcal/mol) |
| --- | --- |
| C1CSC[C@H](C[C@H]2CC[C@H]3SCCC[C@@H]23)C1 | 0.0 |
| C1CSC[C@H](C[C@H]2CC[C@@H]3SCCC[C@@H]23)C1 | 0.1 |
| C1CSC[C@H](C[C@@H]2CC[C@H]3SCCC[C@H]23)C1 | 0.2 |
| C1CSC[C@H](C[C@H]2CC[C@H]3SCCC[C@H]23)C1 | 2.5 |

## C9H17ClN2

| isomer | enthalpy above the lowest of these (kcal/mol) |
| --- | --- |
| Cl[C@]12CCNCC[C@H]1CNCC2 | 0.0 |
| Cl[C@]12CCNCC[C@@H]1CNCC2 | 0.6 |

## C9H11NS

| isomer | enthalpy above the lowest of these (kcal/mol) |
| --- | --- |
| SC/N=C/Cc1ccccc1 | 0.0 |
| SC/N=C\Cc1ccccc1 | 3.0 |